## Interaction energies (calculated, gas phase, molecules kept rigid in the shapes that they have in contact, zero with the same shapes far apart, ±0.004 eV)

### COCC(=N)O and acetic acid (CC(=O)O), N···H

distance (Å)	interaction energy (eV)
1.26	-0.159
1.46	-0.858
1.66	-0.998
1.86	-0.927
2.06	-0.789
2.36	-0.577
2.66	-0.409
3.16	-0.230
3.66	-0.135
4.66	-0.053
5.66	-0.023
7.66	-0.007

### C#CCl and acetaldehyde (CC=O), H···O

distance (Å)	interaction energy (eV)
1.78	-0.061
1.98	-0.142
2.18	-0.160
2.38	-0.151
2.58	-0.132
2.88	-0.102
3.18	-0.076
3.68	-0.048
4.18	-0.031
5.18	-0.014
6.18	-0.007
8.18	-0.003

### chlorobenzene (Clc1ccccc1) and dimethyl sulfoxide (CS(C)=O), C···S

distance (Å)	interaction energy (eV)
3.05	-0.097
3.25	-0.181
3.45	-0.201
3.65	-0.190
3.85	-0.168
4.15	-0.130
4.45	-0.098
4.95	-0.060
5.45	-0.038
6.45	-0.016
7.45	-0.008
9.45	-0.003